Conformers of CC(=O)c1c(C)cccc1C#Cc1ccccc1 (computed, isolated molecules, atoms numbered as in the SMILES, hydrogens last, machine-learned potential, ±0.004 eV):

conformer,shape,relative energy (eV)
1,C1-C2-C4-C5 110°,0.000
2,C1-C2-C4-C5 124°,0.027
3,C1-C2-C4-C5 128°,0.048
4,C1-C2-C4-C5 130°,0.049